Enthalpies of homolysis (computed, gas phase, 298.15 K, ±0.02 eV)

CC(=O)CC(=O)Cc1ccccc1

{"bond": "C-C", "radicals_formed": "CC(=O)C[C]=O + [CH2]c1ccccc1 (benzyl radical)", "enthalpy_of_homolysis_ev": 3.163}
{"bond": "C-C", "radicals_formed": "C[C]=O (acetyl radical) + [CH2]C(=O)Cc1ccccc1", "enthalpy_of_homolysis_ev": 3.367}
{"bond": "C-C", "radicals_formed": "[CH2]C(C)=O + O=[C]Cc1ccccc1", "enthalpy_of_homolysis_ev": 3.401}
{"bond": "C-H", "radicals_formed": "CC(=O)CC(=O)[CH]c1ccccc1 + [H] (hydrogen atom)", "enthalpy_of_homolysis_ev": 3.636}
{"bond": "C-C", "radicals_formed": "[CH3] (methyl radical) + O=[C]CC(=O)Cc1ccccc1", "enthalpy_of_homolysis_ev": 3.688}
{"bond": "C-H", "radicals_formed": "CC(=O)[CH]C(=O)Cc1ccccc1 + [H] (hydrogen atom)", "enthalpy_of_homolysis_ev": 3.993}
{"bond": "C-H", "radicals_formed": "[CH2]C(=O)CC(=O)Cc1ccccc1 + [H] (hydrogen atom)", "enthalpy_of_homolysis_ev": 4.172}
{"bond": "C-C", "radicals_formed": "[CH2]C(=O)CC(C)=O + [c]1ccccc1 (phenyl radical)", "enthalpy_of_homolysis_ev": 4.220}
{"bond": "C-H", "radicals_formed": "CC(=O)CC(=O)Cc1c[c]ccc1 + [H] (hydrogen atom)", "enthalpy_of_homolysis_ev": 4.871}
{"bond": "C-H", "radicals_formed": "CC(=O)CC(=O)Cc1[c]cccc1 + [H] (hydrogen atom)", "enthalpy_of_homolysis_ev": 4.872}
{"bond": "C-H", "radicals_formed": "CC(=O)CC(=O)Cc1cc[c]cc1 + [H] (hydrogen atom)", "enthalpy_of_homolysis_ev": 4.899}

CC(=O)c1ccc(-c2ccccc2)c(N(C)C)c1

{"bond": "C-N", "radicals_formed": "C[N]c1cc(C(C)=O)ccc1-c1ccccc1 + [CH3] (methyl radical)", "enthalpy_of_homolysis_ev": 3.052}
{"bond": "C-C", "radicals_formed": "[CH3] (methyl radical) + CN(C)c1cc([C]=O)ccc1-c1ccccc1", "enthalpy_of_homolysis_ev": 3.684}
{"bond": "C-H", "radicals_formed": "[CH2]N(C)c1cc(C(C)=O)ccc1-c1ccccc1 + [H] (hydrogen atom)", "enthalpy_of_homolysis_ev": 3.962}
{"bond": "C-N", "radicals_formed": "CC(=O)c1c[c]c(-c2ccccc2)cc1 + C[N]C", "enthalpy_of_homolysis_ev": 4.036}
{"bond": "C-H", "radicals_formed": "[CH2]C(=O)c1ccc(-c2ccccc2)c(N(C)C)c1 + [H] (hydrogen atom)", "enthalpy_of_homolysis_ev": 4.187}
{"bond": "C-C", "radicals_formed": "C[C]=O (acetyl radical) + CN(C)c1c[c]ccc1-c1ccccc1", "enthalpy_of_homolysis_ev": 4.264}
{"bond": "C-H", "radicals_formed": "CC(=O)c1[c]c(N(C)C)c(-c2ccccc2)cc1 + [H] (hydrogen atom)", "enthalpy_of_homolysis_ev": 4.827}
{"bond": "C-H", "radicals_formed": "CC(=O)c1[c]cc(-c2ccccc2)c(N(C)C)c1 + [H] (hydrogen atom)", "enthalpy_of_homolysis_ev": 4.877}
{"bond": "C-H", "radicals_formed": "CC(=O)c1c[c]c(-c2ccccc2)c(N(C)C)c1 + [H] (hydrogen atom)", "enthalpy_of_homolysis_ev": 4.877}
{"bond": "C-H", "radicals_formed": "CC(=O)c1ccc(-c2c[c]ccc2)c(N(C)C)c1 + [H] (hydrogen atom)", "enthalpy_of_homolysis_ev": 4.880}
{"bond": "C-H", "radicals_formed": "CC(=O)c1ccc(-c2[c]cccc2)c(N(C)C)c1 + [H] (hydrogen atom)", "enthalpy_of_homolysis_ev": 4.886}
{"bond": "C-H", "radicals_formed": "CC(=O)c1ccc(-c2cc[c]cc2)c(N(C)C)c1 + [H] (hydrogen atom)", "enthalpy_of_homolysis_ev": 4.892}
{"bond": "C-C", "radicals_formed": "CC(=O)c1cc[c]c(N(C)C)c1 + [c]1ccccc1 (phenyl radical)", "enthalpy_of_homolysis_ev": 4.983}

C=NCc1ccc(C)cc1

{"bond": "C-N", "radicals_formed": "C=[N] + [CH2]c1ccc(C)cc1", "enthalpy_of_homolysis_ev": 2.609}
{"bond": "C-H", "radicals_formed": "C=N[CH]c1ccc(C)cc1 + [H] (hydrogen atom)", "enthalpy_of_homolysis_ev": 3.322}
{"bond": "C-H", "radicals_formed": "[CH2]c1ccc(CN=C)cc1 + [H] (hydrogen atom)", "enthalpy_of_homolysis_ev": 3.873}
{"bond": "C-C", "radicals_formed": "[CH2]N=C + Cc1cc[c]cc1", "enthalpy_of_homolysis_ev": 3.900}
{"bond": "C-H", "radicals_formed": "[CH]=NCc1ccc(C)cc1 + [H] (hydrogen atom)", "enthalpy_of_homolysis_ev": 4.216}
{"bond": "C-C", "radicals_formed": "C=NCc1cc[c]cc1 + [CH3] (methyl radical)", "enthalpy_of_homolysis_ev": 4.476}
{"bond": "C-H", "radicals_formed": "C=NCc1c[c]c(C)cc1 + [H] (hydrogen atom)", "enthalpy_of_homolysis_ev": 4.868}
{"bond": "C-H", "radicals_formed": "C=NCc1[c]cc(C)cc1 + [H] (hydrogen atom)", "enthalpy_of_homolysis_ev": 4.876}

COC1CCCC(CO)N1

{"bond": "C-C", "radicals_formed": "COC1CCC[CH]N1 + [CH2]O", "enthalpy_of_homolysis_ev": 3.637}
{"bond": "C-O", "radicals_formed": "C[O] (methoxy radical) + OCC1CCC[CH]N1", "enthalpy_of_homolysis_ev": 3.673}
{"bond": "C-O", "radicals_formed": "[CH3] (methyl radical) + [O]C1CCCC(CO)N1", "enthalpy_of_homolysis_ev": 3.691}
{"bond": "C-H", "radicals_formed": "COC1CCC[C](CO)N1 + [H] (hydrogen atom)", "enthalpy_of_homolysis_ev": 3.957}
{"bond": "C-H", "radicals_formed": "CO[C]1CCCC(CO)N1 + [H] (hydrogen atom)", "enthalpy_of_homolysis_ev": 4.106}
{"bond": "C-H", "radicals_formed": "COC1CCCC([CH]O)N1 + [H] (hydrogen atom)", "enthalpy_of_homolysis_ev": 4.107}
{"bond": "N-H", "radicals_formed": "COC1CCCC(CO)[N]1 + [H] (hydrogen atom)", "enthalpy_of_homolysis_ev": 4.130}
{"bond": "C-H", "radicals_formed": "[CH2]OC1CCCC(CO)N1 + [H] (hydrogen atom)", "enthalpy_of_homolysis_ev": 4.137}
{"bond": "C-O", "radicals_formed": "[CH2]C1CCCC(OC)N1 + [OH] (hydroxyl radical)", "enthalpy_of_homolysis_ev": 4.146}
{"bond": "C-H", "radicals_formed": "COC1C[CH]CC(CO)N1 + [H] (hydrogen atom)", "enthalpy_of_homolysis_ev": 4.296}
{"bond": "C-H", "radicals_formed": "COC1CC[CH]C(CO)N1 + [H] (hydrogen atom)", "enthalpy_of_homolysis_ev": 4.355}
{"bond": "C-H", "radicals_formed": "COC1[CH]CCC(CO)N1 + [H] (hydrogen atom)", "enthalpy_of_homolysis_ev": 4.375}
{"bond": "O-H", "radicals_formed": "COC1CCCC(C[O])N1 + [H] (hydrogen atom)", "enthalpy_of_homolysis_ev": 4.544}

CN(C)C(NC(=O)c1ccccc1)C1CC1

{"bond": "C-N", "radicals_formed": "C[N]C + O=C(N[CH]C1CC1)c1ccccc1", "enthalpy_of_homolysis_ev": 3.218}
{"bond": "C-N", "radicals_formed": "[CH3] (methyl radical) + C[N]C(NC(=O)c1ccccc1)C1CC1", "enthalpy_of_homolysis_ev": 3.405}
{"bond": "C-N", "radicals_formed": "CN(C)[CH]C1CC1 + [NH]C(=O)c1ccccc1", "enthalpy_of_homolysis_ev": 3.853}
{"bond": "C-H", "radicals_formed": "[CH2]N(C)C(NC(=O)c1ccccc1)C1CC1 + [H] (hydrogen atom)", "enthalpy_of_homolysis_ev": 3.965}
{"bond": "C-C", "radicals_formed": "CN(C)[CH]NC(=O)c1ccccc1 + [CH]1CC1", "enthalpy_of_homolysis_ev": 3.976}
{"bond": "C-H", "radicals_formed": "CN(C)[C](NC(=O)c1ccccc1)C1CC1 + [H] (hydrogen atom)", "enthalpy_of_homolysis_ev": 4.007}
{"bond": "C-N", "radicals_formed": "CN(C)C([NH])C1CC1 + O=[C]c1ccccc1", "enthalpy_of_homolysis_ev": 4.212}
{"bond": "C-C", "radicals_formed": "CN(C)C(N[C]=O)C1CC1 + [c]1ccccc1 (phenyl radical)", "enthalpy_of_homolysis_ev": 4.364}
{"bond": "N-H", "radicals_formed": "CN(C)C([N]C(=O)c1ccccc1)C1CC1 + [H] (hydrogen atom)", "enthalpy_of_homolysis_ev": 4.552}
{"bond": "C-H", "radicals_formed": "CN(C)C(NC(=O)c1ccccc1)[C]1CC1 + [H] (hydrogen atom)", "enthalpy_of_homolysis_ev": 4.596}
{"bond": "C-H", "radicals_formed": "CN(C)C(NC(=O)c1ccccc1)C1[CH]C1 + [H] (hydrogen atom)", "enthalpy_of_homolysis_ev": 4.664}
{"bond": "C-H", "radicals_formed": "CN(C)C(NC(=O)c1[c]cccc1)C1CC1 + [H] (hydrogen atom)", "enthalpy_of_homolysis_ev": 4.792}
{"bond": "C-H", "radicals_formed": "CN(C)C(NC(=O)c1c[c]ccc1)C1CC1 + [H] (hydrogen atom)", "enthalpy_of_homolysis_ev": 4.892}
{"bond": "C-H", "radicals_formed": "CN(C)C(NC(=O)c1cc[c]cc1)C1CC1 + [H] (hydrogen atom)", "enthalpy_of_homolysis_ev": 4.893}

CCOc1cn[nH]c1

{"bond": "C-O", "radicals_formed": "[CH2]C (ethyl radical) + [O]c1cn[nH]c1", "enthalpy_of_homolysis_ev": 2.720}
{"bond": "C-C", "radicals_formed": "[CH3] (methyl radical) + [CH2]Oc1cn[nH]c1", "enthalpy_of_homolysis_ev": 3.857}
{"bond": "C-H", "radicals_formed": "C[CH]Oc1cn[nH]c1 + [H] (hydrogen atom)", "enthalpy_of_homolysis_ev": 4.172}
{"bond": "N-H", "radicals_formed": "CCOC1=C[N]N=C1 + [H] (hydrogen atom)", "enthalpy_of_homolysis_ev": 4.219}
{"bond": "C-H", "radicals_formed": "[CH2]COc1cn[nH]c1 + [H] (hydrogen atom)", "enthalpy_of_homolysis_ev": 4.458}
{"bond": "C-O", "radicals_formed": "CC[O] + [c]1cn[nH]c1", "enthalpy_of_homolysis_ev": 4.523}
{"bond": "C-H", "radicals_formed": "CCOc1[c]n[nH]c1 + [H] (hydrogen atom)", "enthalpy_of_homolysis_ev": 5.109}
{"bond": "C-H", "radicals_formed": "CCOc1[c][nH]nc1 + [H] (hydrogen atom)", "enthalpy_of_homolysis_ev": 5.206}

OCC1C2C=CC=CC21

{"bond": "C-O", "radicals_formed": "[OH] (hydroxyl radical) + [CH2]C1C2C=CC=CC12", "enthalpy_of_homolysis_ev": 3.939}
{"bond": "C-H", "radicals_formed": "O[CH]C1C2C=CC=CC12 + [H] (hydrogen atom)", "enthalpy_of_homolysis_ev": 4.037}
{"bond": "C-C", "radicals_formed": "[CH2]O + [CH]1C2C=CC=CC12", "enthalpy_of_homolysis_ev": 4.165}
{"bond": "C-H", "radicals_formed": "OCC1[C]2C=CC=CC21 + [H] (hydrogen atom)", "enthalpy_of_homolysis_ev": 4.461}
{"bond": "O-H", "radicals_formed": "[O]CC1C2C=CC=CC21 + [H] (hydrogen atom)", "enthalpy_of_homolysis_ev": 4.528}
{"bond": "C-H", "radicals_formed": "OC[C]1C2C=CC=CC12 + [H] (hydrogen atom)", "enthalpy_of_homolysis_ev": 4.586}
{"bond": "C-H", "radicals_formed": "OCC1C2[C]=CC=CC21 + [H] (hydrogen atom)", "enthalpy_of_homolysis_ev": 4.769}
{"bond": "C-H", "radicals_formed": "OCC1C2C=[C]C=CC21 + [H] (hydrogen atom)", "enthalpy_of_homolysis_ev": 4.857}